Bond lengths and angles, calculated (isolated molecules, atoms numbered as in the SMILES, hydrogens last):

C/C=C\N(C)Cc1ccc(N)cc1:

{"bond": "C1-C2", "length_angstrom": 1.496}
{"bond": "C2=C3", "length_angstrom": 1.338}
{"bond": "C3-N4", "length_angstrom": 1.410}
{"bond": "N4-C5", "length_angstrom": 1.452}
{"bond": "N4-C6", "length_angstrom": 1.461}
{"bond": "C6-C7", "length_angstrom": 1.507}
{"bond": "C7:C8", "length_angstrom": 1.395}
{"bond": "C8:C9", "length_angstrom": 1.387}
{"bond": "C9:C10", "length_angstrom": 1.397}
{"bond": "C10-N11", "length_angstrom": 1.399}
{"bond": "C10:C12", "length_angstrom": 1.394}
{"bond": "C12:C13", "length_angstrom": 1.390}
{"bond": "C13:C7", "length_angstrom": 1.391}

{"angle": "C1-C2-C3", "value_degrees": 125.2}
{"angle": "C2-C3-N4", "value_degrees": 125.1}
{"angle": "C3-N4-C5", "value_degrees": 112.7}
{"angle": "C3-N4-C6", "value_degrees": 114.6}
{"angle": "C5-N4-C6", "value_degrees": 111.6}
{"angle": "N4-C6-C7", "value_degrees": 112.5}
{"angle": "C6-C7-C8", "value_degrees": 121.1}
{"angle": "C6-C7-C13", "value_degrees": 120.9}
{"angle": "C8-C7-C13", "value_degrees": 118.0}
{"angle": "C7-C8-C9", "value_degrees": 121.1}
{"angle": "C8-C9-C10", "value_degrees": 120.6}
{"angle": "C9-C10-N11", "value_degrees": 120.6}
{"angle": "C9-C10-C12", "value_degrees": 118.6}
{"angle": "N11-C10-C12", "value_degrees": 120.8}

C=C[C@H](OC/C=C/CC#N)P(C)C:

{"bond": "C1=C2", "length_angstrom": 1.333}
{"bond": "C2-C3", "length_angstrom": 1.495}
{"bond": "C3-O4", "length_angstrom": 1.422}
{"bond": "O4-C5", "length_angstrom": 1.411}
{"bond": "C5-C6", "length_angstrom": 1.491}
{"bond": "C6=C7", "length_angstrom": 1.329}
{"bond": "C7-C8", "length_angstrom": 1.505}
{"bond": "C8-C9", "length_angstrom": 1.462}
{"bond": "C9#N10", "length_angstrom": 1.156}
{"bond": "C3-P11", "length_angstrom": 1.864}
{"bond": "P11-C12", "length_angstrom": 1.836}
{"bond": "P11-C13", "length_angstrom": 1.837}

{"angle": "C1-C2-C3", "value_degrees": 123.9}
{"angle": "C2-C3-O4", "value_degrees": 112.0}
{"angle": "C2-C3-P11", "value_degrees": 111.4}
{"angle": "O4-C3-P11", "value_degrees": 105.1}
{"angle": "C3-O4-C5", "value_degrees": 112.6}
{"angle": "O4-C5-C6", "value_degrees": 110.2}
{"angle": "C5-C6-C7", "value_degrees": 124.1}
{"angle": "C6-C7-C8", "value_degrees": 124.8}
{"angle": "C7-C8-C9", "value_degrees": 113.3}
{"angle": "C8-C9-N10", "value_degrees": 178.7}
{"angle": "C3-P11-C12", "value_degrees": 97.5}
{"angle": "C3-P11-C13", "value_degrees": 97.9}
{"angle": "C12-P11-C13", "value_degrees": 99.3}

C#CC[P@](C)C#C[C@]1(OC2([N+](=O)[O-])CCC2)CCC[C@H]1N:

{"bond": "C1#C2", "length_angstrom": 1.206}
{"bond": "C2-C3", "length_angstrom": 1.454}
{"bond": "C3-P4", "length_angstrom": 1.862}
{"bond": "P4-C5", "length_angstrom": 1.838}
{"bond": "P4-C6", "length_angstrom": 1.767}
{"bond": "C6#C7", "length_angstrom": 1.214}
{"bond": "C7-C8", "length_angstrom": 1.454}
{"bond": "C8-O9", "length_angstrom": 1.452}
{"bond": "O9-C10", "length_angstrom": 1.367}
{"bond": "C10-N11", "length_angstrom": 1.547}
{"bond": "N11=O12", "length_angstrom": 1.216}
{"bond": "N11-O13", "length_angstrom": 1.223}
{"bond": "C10-C14", "length_angstrom": 1.540}
{"bond": "C14-C15", "length_angstrom": 1.546}
{"bond": "C15-C16", "length_angstrom": 1.547}
{"bond": "C8-C17", "length_angstrom": 1.528}
{"bond": "C17-C18", "length_angstrom": 1.541}
{"bond": "C18-C19", "length_angstrom": 1.543}
{"bond": "C19-C20", "length_angstrom": 1.530}
{"bond": "C20-N21", "length_angstrom": 1.440}
{"bond": "C20-C8", "length_angstrom": 1.553}
{"bond": "C16-C10", "length_angstrom": 1.539}

{"angle": "C1-C2-C3", "value_degrees": 178.1}
{"angle": "C2-C3-P4", "value_degrees": 111.7}
{"angle": "C3-P4-C5", "value_degrees": 98.2}
{"angle": "C3-P4-C6", "value_degrees": 98.6}
{"angle": "C5-P4-C6", "value_degrees": 98.7}
{"angle": "P4-C6-C7", "value_degrees": 178.0}
{"angle": "C6-C7-C8", "value_degrees": 176.5}
{"angle": "C7-C8-O9", "value_degrees": 112.2}
{"angle": "C7-C8-C17", "value_degrees": 115.5}
{"angle": "C7-C8-C20", "value_degrees": 112.4}
{"angle": "O9-C8-C17", "value_degrees": 109.1}
{"angle": "O9-C8-C20", "value_degrees": 105.1}
{"angle": "C17-C8-C20", "value_degrees": 101.5}
{"angle": "C8-O9-C10", "value_degrees": 119.0}

C#CC[P@](C)C#C[C@]1(OC2([N+](=O)[O-])CCC2)CCC[C@@H]1N:

{"bond": "C1#C2", "length_angstrom": 1.206}
{"bond": "C2-C3", "length_angstrom": 1.453}
{"bond": "C3-P4", "length_angstrom": 1.862}
{"bond": "P4-C5", "length_angstrom": 1.832}
{"bond": "P4-C6", "length_angstrom": 1.765}
{"bond": "C6#C7", "length_angstrom": 1.215}
{"bond": "C7-C8", "length_angstrom": 1.460}
{"bond": "C8-O9", "length_angstrom": 1.440}
{"bond": "O9-C10", "length_angstrom": 1.366}
{"bond": "C10-N11", "length_angstrom": 1.543}
{"bond": "N11=O12", "length_angstrom": 1.217}
{"bond": "N11-O13", "length_angstrom": 1.222}
{"bond": "C10-C14", "length_angstrom": 1.539}
{"bond": "C14-C15", "length_angstrom": 1.547}
{"bond": "C15-C16", "length_angstrom": 1.547}
{"bond": "C8-C17", "length_angstrom": 1.532}
{"bond": "C17-C18", "length_angstrom": 1.540}
{"bond": "C18-C19", "length_angstrom": 1.546}
{"bond": "C19-C20", "length_angstrom": 1.524}
{"bond": "C20-N21", "length_angstrom": 1.440}
{"bond": "C20-C8", "length_angstrom": 1.549}
{"bond": "C16-C10", "length_angstrom": 1.540}

{"angle": "C1-C2-C3", "value_degrees": 176.8}
{"angle": "C2-C3-P4", "value_degrees": 115.3}
{"angle": "C3-P4-C5", "value_degrees": 101.3}
{"angle": "C3-P4-C6", "value_degrees": 100.4}
{"angle": "C5-P4-C6", "value_degrees": 99.2}
{"angle": "P4-C6-C7", "value_degrees": 172.5}
{"angle": "C6-C7-C8", "value_degrees": 177.4}
{"angle": "C7-C8-O9", "value_degrees": 113.1}
{"angle": "C7-C8-C17", "value_degrees": 111.5}
{"angle": "C7-C8-C20", "value_degrees": 110.5}
{"angle": "O9-C8-C17", "value_degrees": 112.7}
{"angle": "O9-C8-C20", "value_degrees": 106.6}
{"angle": "C17-C8-C20", "value_degrees": 101.7}
{"angle": "C8-O9-C10", "value_degrees": 119.0}